Geometry, calculated (gas phase, Å, at the energy minimum):

**NN[C@@]1(C=O)NC[C@H]1Oc1ccccc1, C10H13N3O2**

28
C10H13N3O2
H 0.6031 1.6811 0.4168
H 3.3498 -0.1887 1.6467
H 3.0212 0.7245 -1.0364
N 1.1145 -2.5044 1.8609
H -1.3418 0.6143 0.7983
C -1.2763 0.3399 -2.5880
H 0.0446 -0.0306 2.9361
H 0.7076 -1.8120 -0.0099
N 2.7769 -0.3512 0.8267
C -0.8063 0.4268 -1.2793
C -3.0576 0.6834 -0.4876
C -2.6373 0.4267 -2.8366
N 0.5955 -1.5247 0.9566
C 2.6406 0.8571 -0.0263
C -3.5363 0.6041 -1.7874
C 1.3398 -0.3222 1.1596
H -4.5960 0.6771 -1.9832
H -3.7458 0.8078 0.3365
H -2.9967 0.3620 -3.8538
H 3.0498 1.7645 0.4159
C 1.1154 0.7820 0.0749
H -0.5628 0.2135 -3.3894
H 0.4347 -3.2466 1.9348
H 1.9819 -2.8900 1.5017
C 1.0581 0.1824 2.5600
O 1.8631 0.8084 3.2044
C -1.6930 0.5909 -0.2216
O 0.5535 0.3240 -1.1305

Rotational constants (GHz): 1.193, 0.362, 0.341

**NN[C@@]1(C/C(=C/c2cnn[nH]2)[C@@H](O)c2ccccc2)CCCOC1, C17H23N5O2**

47
C17H23N5O2
C 0.2440 -1.2183 0.5233
C 1.8862 3.7947 -0.7934
H 2.1602 4.8248 -0.5770
H -2.1083 -1.9707 2.7597
H 0.9508 -0.4287 -1.3393
H 2.1969 -0.8111 -0.1546
C -2.6125 -0.0358 -3.1358
C -1.3239 -2.6655 3.0011
C 2.6495 1.6128 -0.4278
C -0.0407 -2.7306 2.4935
C -1.5524 -1.1078 -1.2512
N -1.4789 -3.6321 3.9443
H 3.4695 1.0754 0.0477
H 1.8029 -1.9470 1.7026
H 0.4203 3.7374 0.7587
N 0.1674 1.2528 2.2499
C -1.3180 -2.0327 -3.4750
N 1.4344 1.2333 1.5794
H -1.2354 0.2998 1.4622
N -0.3653 -4.2981 4.0596
H -1.6385 -2.1764 0.5591
H -2.7478 0.6519 -1.0969
C 1.2015 -0.3774 -0.2782
C 0.7308 -1.9572 1.5366
C -1.2457 -1.2093 0.2290
H 1.4295 -4.1400 3.1253
H -3.2313 0.7593 -3.5285
O 2.8603 2.9838 -0.1520
H 0.3096 0.8456 3.1650
H -0.4466 -2.8899 -1.7124
C -1.0524 -2.0856 -2.1135
O -1.9140 -0.2000 0.9689
H 2.6832 1.4322 -1.5093
H 1.9446 3.6389 -1.8782
N 0.5035 -3.7567 3.1962
H -0.1605 2.2047 2.3839
H -0.2433 4.0640 -0.8334
H 1.9380 2.0907 1.7760
C -2.0992 -1.0018 -3.9917
C 1.3125 1.1099 0.1213
C 0.2047 1.9760 -0.4931
C 0.4922 3.4621 -0.2973
H 0.1642 1.7578 -1.5640
H -2.3109 -0.9592 -5.0508
H -0.7683 1.7069 -0.0881
C -2.3416 -0.0886 -1.7699
H -0.9212 -2.7944 -4.1319

Rotational constants (GHz): 0.283, 0.191, 0.134